Calculated conformers (isolated molecules, atoms numbered as in the SMILES, hydrogens last, from a machine-learned potential, ±0.1 kcal/mol)

**C#CNC(=O)c1c(Br)cnnc1C(=C)CCCO**

| conformer | shape | relative energy (kcal/mol) |
| --- | --- | --- |
| 1 | C2-N3-C4-O5 -178°; N3-C4-C6-C7 104°; N11-C12-C13-C14 135°; C12-C13-C15-C16 114°; C13-C15-C16-C17 -61°; hydrogen bond O18-H···N11 2.02 Å | 0.00 |
| 2 | C2-N3-C4-O5 -178°; N3-C4-C6-C7 82°; N11-C12-C13-C14 -120°; C12-C13-C15-C16 69°; C13-C15-C16-C17 73°; hydrogen bond O18-H···O5 2.24 Å | 1.49 |
| 3 | C2-N3-C4-O5 4°; N3-C4-C6-C7 -104°; N11-C12-C13-C14 -138°; C12-C13-C15-C16 -113°; C13-C15-C16-C17 62°; hydrogen bond O18-H···N11 2.03 Å | 2.15 |
| 4 | C2-N3-C4-O5 -175°; N3-C4-C6-C7 77°; N11-C12-C13-C14 -110°; C12-C13-C15-C16 160°; C13-C15-C16-C17 -66°; hydrogen bond O18-H···O5 2.04 Å | 2.16 |
| 5 | C2-N3-C4-O5 -4°; N3-C4-C6-C7 87°; N11-C12-C13-C14 53°; C12-C13-C15-C16 57°; C13-C15-C16-C17 -160°; hydrogen bond N3-H···O18 1.99 Å | 3.44 |

**NCc1cccc(CCCO)c1**

| conformer | shape | relative energy (kcal/mol) |
| --- | --- | --- |
| 1 | H13-N1-C2-C3 58°; N1-C2-C3-C4 91°; C6-C7-C8-C9 78°; C7-C8-C9-C10 60°; C8-C9-C10-O11 60° | 0.00 |
| 2 | H13-N1-C2-C3 66°; N1-C2-C3-C4 -141°; C6-C7-C8-C9 79°; C7-C8-C9-C10 60°; C8-C9-C10-O11 -80° | 0.20 |
| 3 | H13-N1-C2-C3 58°; N1-C2-C3-C4 87°; C6-C7-C8-C9 82°; C7-C8-C9-C10 61°; C8-C9-C10-O11 57° | 0.27 |
| 4 | H13-N1-C2-C3 58°; N1-C2-C3-C4 89°; C6-C7-C8-C9 96°; C7-C8-C9-C10 -62°; C8-C9-C10-O11 -58° | 0.35 |
| 5 | H13-N1-C2-C3 -57°; N1-C2-C3-C4 -87°; C6-C7-C8-C9 96°; C7-C8-C9-C10 -62°; C8-C9-C10-O11 -59° | 0.41 |

**CS(=O)(=O)[C@@H]1CCCC[C@@](N)(Cc2ccccc2CO)C1**

| conformer | shape | relative energy (kcal/mol) |
| --- | --- | --- |
| 1 | C1-S2-C5-C6 -56°; C9-C10-N11-H34 -66°; C9-C10-C12-C13 -76°; C10-C12-C13-C14 84°; C17-C18-C19-O20 -94°; hydrogen bond O20-H···N11 1.90 Å | 0.00 |
| 2 | C1-S2-C5-C6 80°; C9-C10-N11-H34 58°; C9-C10-C12-C13 -166°; C10-C12-C13-C14 83°; C17-C18-C19-O20 -67°; hydrogen bond O20-H···O3 1.91 Å | 2.45 |
| 3 | C1-S2-C5-C6 -59°; C9-C10-N11-H34 179°; C9-C10-C12-C13 -168°; C10-C12-C13-C14 -87°; C17-C18-C19-O20 -106° | 3.49 |
| 4 | C1-S2-C5-C6 -68°; C9-C10-N11-H34 -177°; C9-C10-C12-C13 -166°; C10-C12-C13-C14 80°; C17-C18-C19-O20 122° | 3.81 |
| 5 | C1-S2-C5-C6 -62°; C9-C10-N11-H34 -179°; C9-C10-C12-C13 -176°; C10-C12-C13-C14 79°; C17-C18-C19-O20 109° | 4.24 |

**CS(=O)(=O)[C@@H]1CCCC[C@](N)(Cc2ccccc2CO)C1**

| conformer | shape | relative energy (kcal/mol) |
| --- | --- | --- |
| 1 | C1-S2-C5-C6 -170°; C9-C10-N11-H34 -57°; C9-C10-C12-C13 66°; C10-C12-C13-C14 80°; C17-C18-C19-O20 110° | 0.00 |
| 2 | C1-S2-C5-C6 -165°; C9-C10-N11-H34 -165°; C9-C10-C12-C13 169°; C10-C12-C13-C14 84°; C17-C18-C19-O20 -6° | 1.01 |
| 3 | C1-S2-C5-C6 61°; C9-C10-N11-H34 -52°; C9-C10-C12-C13 173°; C10-C12-C13-C14 83°; C17-C18-C19-O20 109° | 1.05 |
| 4 | C1-S2-C5-C6 60°; C9-C10-N11-H34 -57°; C9-C10-C12-C13 -63°; C10-C12-C13-C14 81°; C17-C18-C19-O20 107° | 1.66 |
| 5 | C1-S2-C5-C6 -171°; C9-C10-N11-H34 -170°; C9-C10-C12-C13 86°; C10-C12-C13-C14 -82°; C17-C18-C19-O20 104°; hydrogen bond N11-H···O20 2.12 Å | 1.95 |

**CO[C@@H]1CCC[C@@H](N(C)C)N1**

| conformer | shape | relative energy (kcal/mol) |
| --- | --- | --- |
| 1 | C1-O2-C3-C4 -176°; C6-C7-N8-C9 -75°; O2 on C3 axial; N8 on C7 equatorial | 0.00 |
| 2 | C1-O2-C3-C4 -175°; C6-C7-N8-C9 66°; O2 on C3 axial; N8 on C7 equatorial | 1.06 |
| 3 | C1-O2-C3-C4 55°; C6-C7-N8-C9 -62°; O2 on C3 equatorial; N8 on C7 axial | 3.97 |
| 4 | C1-O2-C3-C4 -78°; C6-C7-N8-C9 -61°; O2 on C3 equatorial; N8 on C7 axial | 4.25 |
| 5 | C1-O2-C3-C4 -166°; C6-C7-N8-C9 -62°; O2 on C3 equatorial; N8 on C7 axial | 4.37 |

**CO[C@@H]1CCC[C@H](N(C)C)N1**

| conformer | shape | relative energy (kcal/mol) |
| --- | --- | --- |
| 1 | C1-O2-C3-C4 -168°; C6-C7-N8-C9 51°; O2 on C3 equatorial; N8 on C7 equatorial | 0.00 |
| 2 | C1-O2-C3-C4 -168°; C6-C7-N8-C9 -68°; O2 on C3 equatorial; N8 on C7 equatorial | 0.43 |
| 3 | C1-O2-C3-C4 58°; C6-C7-N8-C9 -53°; O2 on C3 equatorial; N8 on C7 equatorial | 1.07 |
| 4 | C1-O2-C3-C4 -173°; C6-C7-N8-C9 -53°; O2 on C3 equatorial; N8 on C7 equatorial | 1.16 |
| 5 | C1-O2-C3-C4 -77°; C6-C7-N8-C9 167°; O2 on C3 equatorial; N8 on C7 equatorial | 2.27 |